# Reaction thermochemistry, computed (gas phase, 298.15 K, from a machine-learned potential, ±0.8 kcal/mol)

reaction	reaction enthalpy (kcal/mol)
COC=Cc1cccc([SiH3])c1 + water, O = COC(O)Cc1cccc([SiH3])c1	-13.9
COC=Cc1cccc([SiH3])c1 + nitric acid, O[N+](=O)[O-] = COC=Cc1cc([SiH3])ccc1[N+](=O)[O-] + water, O	-27.8
COCC=Cc1cccc(B(O)O)c1 + chlorine, ClCl = COCC=Cc1ccc(Cl)c(B(O)O)c1 + hydrogen chloride, Cl	-30.9
COCC=Cc1cccc(B(O)O)c1 + nitric acid, O[N+](=O)[O-] = COCC=Cc1cccc(B(O)O)c1[N+](=O)[O-] + water, O	-27.7
COCC=Cc1cccc(C(C)(C)C)c1 + hydrogen chloride, Cl = COCC(Cl)Cc1cccc(C(C)(C)C)c1	-14.9
COCC=Cc1cccc(C(C)(C)C)c1 + water, O = COCCC(O)c1cccc(C(C)(C)C)c1	-10.2
COCC=Cc1cccc(C(C)=O)c1 + water, O = COCCC(O)c1cccc(C(C)=O)c1	-9.7
COCC=Cc1cccc(C(C)=O)c1 + chlorine, ClCl = COCC=Cc1cc(Cl)cc(C(C)=O)c1 + hydrogen chloride, Cl	-29.0
COCC=Cc1cccc(C)c1 + chlorine, ClCl = COC(Cl)C=Cc1cccc(C)c1 + hydrogen chloride, Cl	-34.0
COCC=Cc1cccc(C)c1 + bromine, BrBr = COCC(Br)C(Br)c1cccc(C)c1	-26.7
COCC=Cc1cccc(C=O)c1 + methylamine, CN = CN=Cc1cccc(C=CCOC)c1 + water, O	-5.2
COCC=Cc1cccc(C=O)c1 + chlorine, ClCl = O=Cc1cccc(C=CCOCCl)c1 + hydrogen chloride, Cl	-32.7
COCC=Cc1cccc(CO)c1 + hydrogen bromide, Br = COCCC(Br)c1cccc(CO)c1	-15.8
COCC=Cc1cccc(CO)c1 + hydrogen, [H][H] = COCCCc1cccc(CO)c1	-28.2
COCC=Cc1cccc(Cl)c1 + nitric acid, O[N+](=O)[O-] = COCC=Cc1cc(Cl)cc([N+](=O)[O-])c1 + water, O	-29.3
COCC=Cc1cccc(Cl)c1 + chlorine, ClCl = COC(Cl)C=Cc1cccc(Cl)c1 + hydrogen chloride, Cl	-33.7